# Enthalpies of homolysis (calculated, gas phase, 298.15 K, from a machine-learned potential, ±0.019 eV)

## CC=CC1CC1

| bond | radicals formed | enthalpy of homolysis (eV) |
| --- | --- | --- |
| C-C | [CH3] (methyl radical) + [CH]=CC1CC1 | 4.363 |
| C-C | [CH]=CC + [CH]1CC1 | 4.762 |
| C-H | [CH2]C=CC1CC1 + [H] (hydrogen atom) | 3.689 |
| C-H | C[C]=CC1CC1 + [H] (hydrogen atom) | 4.662 |
| C-H | CC=[C]C1CC1 + [H] (hydrogen atom) | 4.637 |
| C-H | CC=C[C]1CC1 + [H] (hydrogen atom) | 4.105 |
| C-H | CC=CC1[CH]C1 + [H] (hydrogen atom) | 4.707 |

## CC=CCC(C)C

| bond | radicals formed | enthalpy of homolysis (eV) |
| --- | --- | --- |
| C-C | [CH3] (methyl radical) + [CH]=CCC(C)C | 4.402 |
| C-C | [CH]=CC + [CH2]C(C)C | 4.385 |
| C-C | [CH2]C=CC + C[CH]C (isopropyl radical) | 3.175 |
| C-C | C[CH]CC=CC + [CH3] (methyl radical) | 3.855 |
| C-H | [CH2]C=CCC(C)C + [H] (hydrogen atom) | 3.777 |
| C-H | C[C]=CCC(C)C + [H] (hydrogen atom) | 4.695 |
| C-H | CC=[C]CC(C)C + [H] (hydrogen atom) | 4.695 |
| C-H | CC=C[CH]C(C)C + [H] (hydrogen atom) | 3.722 |
| C-H | CC=CC[C](C)C + [H] (hydrogen atom) | 4.219 |
| C-H | [CH2]C(C)CC=CC + [H] (hydrogen atom) | 4.407 |